Calculated bond dissociation enthalpies (gas phase, 298.15 K, machine-learned potential, ±1.9 kJ/mol):

CSCNCBr

bond	radicals formed	bond dissociation enthalpy (kJ/mol)
C-S	[CH3] (methyl radical) + [S]CNCBr	312.4
C-S	C[S] + [CH2]NCBr	283.5
C-N	[CH2]SC + [NH]CBr	338.2
C-N	CSC[NH] + [CH2]Br	367.8
C-Br	[CH2]NCSC + [Br] (bromine atom)	287.4
C-H	[CH2]SCNCBr + [H] (hydrogen atom)	396.3
C-H	CS[CH]NCBr + [H] (hydrogen atom)	380.2
N-H	CSC[N]CBr + [H] (hydrogen atom)	415.8
C-H	CSCN[CH]Br + [H] (hydrogen atom)	408.4

CSCNCC(C)=O

bond	radicals formed	bond dissociation enthalpy (kJ/mol)
C-S	[CH3] (methyl radical) + CC(=O)CNC[S]	310.9
C-S	C[S] + [CH2]NCC(C)=O	283.2
C-N	[CH2]SC + CC(=O)C[NH]	325.1
C-N	CSC[NH] + [CH2]C(C)=O	331.5
C-C	[CH2]NCSC + C[C]=O (acetyl radical)	327.5
C-C	CSCNC[C]=O + [CH3] (methyl radical)	356.5
C-H	[CH2]SCNCC(C)=O + [H] (hydrogen atom)	393.7
C-H	CS[CH]NCC(C)=O + [H] (hydrogen atom)	378.7
N-H	CSC[N]CC(C)=O + [H] (hydrogen atom)	412.0
C-H	CSCN[CH]C(C)=O + [H] (hydrogen atom)	323.9
C-H	[CH2]C(=O)CNCSC + [H] (hydrogen atom)	403.5

CSCNCC(C)C

bond	radicals formed	bond dissociation enthalpy (kJ/mol)
C-S	[CH3] (methyl radical) + CC(C)CNC[S]	305.9
C-S	C[S] + [CH2]NCC(C)C	278.4
C-N	[CH2]SC + CC(C)C[NH]	317.9
C-N	CSC[NH] + [CH2]C(C)C	349.9
C-C	[CH2]NCSC + C[CH]C (isopropyl radical)	340.2
C-C	C[CH]CNCSC + [CH3] (methyl radical)	370.1
C-H	[CH2]SCNCC(C)C + [H] (hydrogen atom)	389.6
C-H	CS[CH]NCC(C)C + [H] (hydrogen atom)	374.8
N-H	CSC[N]CC(C)C + [H] (hydrogen atom)	394.0
C-H	CSCN[CH]C(C)C + [H] (hydrogen atom)	388.6
C-H	CSCNC[C](C)C + [H] (hydrogen atom)	405.9
C-H	[CH2]C(C)CNCSC + [H] (hydrogen atom)	425.7

CSCNCC(F)(F)F

bond	radicals formed	bond dissociation enthalpy (kJ/mol)
C-S	[CH3] (methyl radical) + FC(F)(F)CNC[S]	309.5
C-S	C[S] + [CH2]NCC(F)(F)F	282.1
C-N	[CH2]SC + [NH]CC(F)(F)F	325.8
C-N	CSC[NH] + [CH2]C(F)(F)F	356.3
C-C	[CH2]NCSC + F[C](F)F	389.7
C-F	CSCNC[C](F)F + [F] (fluorine atom)	534.6
C-H	[CH2]SCNCC(F)(F)F + [H] (hydrogen atom)	392.0
C-H	CS[CH]NCC(F)(F)F + [H] (hydrogen atom)	377.9
N-H	CSC[N]CC(F)(F)F + [H] (hydrogen atom)	401.8
C-H	CSCN[CH]C(F)(F)F + [H] (hydrogen atom)	386.0